Distorted molecules, calculated positions (Å) and forces (kcal/mol/Å, ±0.2). Atoms in the order of the SMILES, hydrogens last

CC(=O)NC[C@H](O)Oc1ccccc1

Energy above the relaxed shape: 12.6 kcal/mol

atom x y z Fx Fy Fz
C1 2.082 1.773 -3.110 9.6 3.7 -68.5
C2 1.979 1.802 -1.685 -25.3 6.3 81.9
O3 2.902 1.519 -0.922 6.3 -1.2 -8.2
N4 0.767 2.171 -1.146 -13.6 -3.2 -31.7
C5 0.444 2.246 0.268 45.1 21.2 1.5
C6 0.370 0.895 0.963 -11.1 14.9 -1.5
O7 1.596 0.316 1.189 -13.9 -9.5 19.7
O8 -0.468 0.127 0.104 13.5 17.1 -2.7
C9 -0.997 -0.991 0.603 15.3 -33.2 78.3
C10 -1.990 -1.593 -0.069 -56.0 -15.4 -57.9
C11 -2.659 -2.754 0.387 36.1 29.1 6.9
C12 -2.245 -3.311 1.562 -27.9 -44.4 23.8
C13 -1.234 -2.736 2.317 -5.9 8.0 -10.4
C14 -0.635 -1.589 1.888 30.3 43.2 -36.0
H15 2.927 2.382 -3.450 -1.6 -1.7 6.8
H16 1.210 2.152 -3.658 2.2 -6.0 7.9
H17 2.317 0.761 -3.454 -4.2 2.3 3.3
H18 -0.034 2.197 -1.775 13.5 -0.6 6.6
H19 1.282 2.855 0.728 -24.3 -16.1 -3.8
H20 -0.486 2.805 0.349 0.2 -4.1 2.8
H21 -0.149 1.055 1.927 6.4 -9.2 -6.6
H22 2.226 0.619 0.539 11.0 8.3 -16.6
H23 -2.327 -1.146 -1.032 7.8 -7.3 18.1
H24 -3.445 -3.192 -0.152 -19.0 -7.4 -17.5
H25 -2.768 -4.228 1.947 15.0 22.8 -9.9
H26 -0.926 -3.150 3.240 4.7 -10.8 16.9
H27 0.225 -1.158 2.422 -14.3 -6.8 -3.3

C#CCCC(=O)OC(=O)CCC(C)=O

Energy above the relaxed shape: 10.1 kcal/mol

atom x y z Fx Fy Fz
C1 -5.698 -0.817 2.519 1.1 -0.2 0.0
C2 -4.505 -0.994 2.538 -1.4 0.2 0.1
C3 -3.059 -1.194 2.524 0.1 0.5 -0.8
C4 -2.449 -0.728 1.207 -0.2 -0.5 0.4
C5 -0.965 -0.941 1.179 0.0 0.1 -0.3
O6 -0.287 -1.349 2.070 0.1 -0.1 0.0
O7 -0.471 -0.654 -0.083 0.5 -0.2 0.0
C8 0.838 -0.228 -0.218 -0.6 0.1 -0.4
O9 1.425 0.364 0.634 0.6 0.1 0.5
C10 1.362 -0.581 -1.579 -2.1 -1.3 -0.6
C11 2.691 0.092 -1.838 -7.1 8.6 -2.1
C12 2.552 1.600 -1.949 -111.3 52.6 -21.5
C13 3.815 2.399 -1.794 -10.5 1.7 -3.0
O14 1.370 2.167 -2.177 130.6 -62.8 25.0
H15 -6.748 -0.665 2.514 0.0 0.0 0.0
H16 -2.832 -2.248 2.680 0.1 -0.5 0.1
H17 -2.602 -0.654 3.352 0.2 0.2 0.3
H18 -2.887 -1.254 0.359 0.0 0.2 0.0
H19 -2.638 0.333 1.039 0.1 0.2 -0.1
H20 1.445 -1.668 -1.626 0.3 0.1 0.2
H21 0.616 -0.280 -2.315 0.8 0.1 0.6
H22 3.120 -0.262 -2.779 -0.2 0.6 -0.1
H23 3.412 -0.143 -1.055 0.1 1.2 0.4
H24 4.617 1.974 -2.399 -1.3 -0.5 0.0
H25 4.131 2.347 -0.752 -0.4 -0.3 1.0
H26 3.640 3.434 -2.070 0.5 -0.2 0.3

Cc1ccc(COC(=O)/C=C\c2cccs2)cc1

Energy above the relaxed shape: 25.9 kcal/mol

atom x y z Fx Fy Fz
C1 -4.834 1.175 1.285 -0.2 0.3 0.0
C2 -3.448 1.487 0.796 10.0 -7.3 21.8
C3 -3.241 1.999 -0.485 12.7 10.1 -21.9
C4 -1.963 2.316 -0.927 -2.7 -22.6 56.6
C5 -0.883 2.060 0.054 50.7 125.9 -314.4
C6 0.519 2.450 -0.594 -16.0 -19.8 35.5
O7 1.001 1.457 -1.525 -6.6 3.3 3.6
C8 1.530 0.350 -0.965 0.3 -0.5 0.3
O9 1.638 0.204 0.231 -0.4 -0.1 0.0
C10 1.939 -0.581 -2.025 0.2 0.0 -0.1
C11 2.513 -1.796 -1.907 0.1 -0.3 0.1
C12 2.906 -2.608 -0.774 0.2 -0.1 -0.2
C13 2.800 -2.462 0.594 0.0 0.2 0.2
C14 3.335 -3.562 1.304 -0.1 0.0 0.9
C15 3.843 -4.533 0.482 0.4 -0.8 0.3
S16 3.672 -4.114 -1.157 -0.3 0.2 -0.1
C17 -1.058 1.605 1.177 -17.2 -80.7 204.8
C18 -2.340 1.295 1.619 -31.8 -5.9 5.2
H19 -5.492 0.911 0.458 0.0 0.0 0.1
H20 -4.823 0.347 1.990 -0.1 -0.2 0.3
H21 -5.268 2.037 1.793 -0.3 0.0 -0.5
H22 -4.088 2.149 -1.141 -1.9 0.0 -0.2
H23 -1.820 2.711 -1.925 8.4 -0.9 4.3
H24 0.518 3.370 -1.172 -9.0 -1.5 2.3
H25 1.222 2.532 0.231 5.9 1.9 -2.1
H26 1.750 -0.221 -3.025 -0.1 0.2 -0.4
H27 2.725 -2.273 -2.859 0.0 0.1 0.2
H28 2.356 -1.593 1.046 0.1 -0.1 0.0
H29 3.342 -3.635 2.382 0.1 0.2 -0.8
H30 4.307 -5.464 0.763 -0.3 0.6 -0.2
H31 -0.204 1.431 1.817 -0.9 -1.9 4.6
H32 -2.479 0.892 2.613 -1.2 -0.3 0.0

N#CC[C@H]1C[C@H]1N

Energy above the relaxed shape: 87.2 kcal/mol

atom x y z Fx Fy Fz
N1 2.712 -0.206 -2.121 -126.8 -18.1 189.4
C2 2.015 -0.334 -1.037 125.5 -0.9 -166.2
C3 1.337 -0.673 0.250 -28.0 -24.0 -20.9
C4 -0.238 -0.879 -0.013 106.0 45.4 20.4
C5 -1.108 -0.301 1.061 -105.4 -132.6 -85.7
C6 -0.993 0.462 -0.210 -140.2 -223.4 -62.7
N7 -0.567 1.630 -0.142 111.4 280.1 -41.0
H8 1.846 -1.467 0.889 -14.5 18.0 -30.5
H9 1.321 0.203 0.808 11.2 38.9 26.7
H10 -0.314 -1.767 -0.609 -29.6 -1.5 -2.5
H11 -1.965 -1.108 1.160 24.0 52.7 -2.3
H12 -0.813 -0.048 1.968 44.2 38.0 82.3
H13 -1.834 0.238 -1.029 25.9 3.7 42.2
H14 -1.269 2.382 0.266 49.7 -48.8 -33.2
H15 -0.014 2.026 -1.114 -53.4 -27.5 84.2

C=C(CO/C=C/OC(C)=O)c1ccccc1

Energy above the relaxed shape: 12.0 kcal/mol

atom x y z Fx Fy Fz
C1 2.214 0.717 0.943 26.2 52.3 22.4
C2 1.632 -0.372 0.513 -22.7 -42.2 -0.7
C3 1.078 -1.362 1.506 -20.9 -2.0 4.1
O4 -0.207 -1.956 1.167 10.6 30.9 4.6
C5 -1.257 -1.074 1.196 -12.7 -28.0 -9.7
C6 -1.272 0.208 1.546 25.7 -4.3 -2.3
O7 -2.454 0.862 1.483 -43.1 9.9 -3.1
C8 -2.476 2.192 1.731 5.8 3.7 0.3
C9 -3.864 2.772 1.677 -10.1 -58.5 -2.3
O10 -1.482 2.813 1.987 5.3 5.8 1.5
C11 1.527 -0.743 -0.895 -4.2 38.8 -38.6
C12 1.527 -2.044 -1.367 10.0 -31.6 64.2
C13 1.477 -2.364 -2.670 -1.9 20.5 -59.3
C14 1.377 -1.319 -3.619 0.5 -52.5 -39.4
C15 1.336 -0.021 -3.243 -4.0 37.2 8.2
C16 1.406 0.264 -1.883 -1.3 50.1 27.7
H17 2.704 1.418 0.251 -5.4 -9.7 8.6
H18 2.248 1.007 2.018 -2.8 -9.2 -21.9
H19 1.709 -2.218 1.607 12.2 -12.0 -1.5
H20 1.015 -0.894 2.488 -2.6 1.9 2.3
H21 -2.184 -1.575 0.877 12.3 8.4 5.8
H22 -0.441 0.830 1.793 9.6 0.7 4.1
H23 -3.841 3.800 1.830 4.5 37.8 7.6
H24 -4.444 2.268 2.489 5.0 10.1 -17.6
H25 -4.324 2.554 0.699 2.4 -1.2 12.3
H26 1.630 -2.855 -0.629 -3.2 8.8 -9.2
H27 1.540 -3.366 -3.052 -1.5 -6.4 5.8
H28 1.332 -1.588 -4.702 0.7 5.7 23.8
H29 1.222 0.804 -3.971 3.1 -15.4 11.6
H30 1.347 1.382 -1.573 2.4 -49.5 -9.0

N#Cc1ccc(/C=C\C=C\OC(F)(F)F)cc1

Energy above the relaxed shape: 32.9 kcal/mol

atom x y z Fx Fy Fz
N1 3.595 -4.462 -2.074 -0.7 0.7 0.1
C2 2.785 -3.641 -1.963 0.6 -0.6 0.0
C3 1.782 -2.625 -1.826 0.5 -0.3 0.2
C4 2.098 -1.411 -1.215 0.2 0.4 -0.2
C5 1.127 -0.431 -1.086 -0.1 0.0 -0.3
C6 -0.175 -0.643 -1.552 0.5 -1.0 -0.4
C7 -1.227 0.376 -1.437 1.0 0.8 2.8
C8 -1.464 1.176 -0.381 -4.5 4.7 -0.3
C9 -0.781 1.143 0.896 56.8 -136.0 -110.6
C10 -0.906 1.880 1.865 -161.1 239.8 72.3
O11 -0.376 1.973 3.050 59.7 -34.5 55.8
C12 -0.806 2.820 4.008 -12.5 8.0 -4.7
F13 -0.064 2.629 5.078 -0.3 -1.2 -4.3
F14 -2.083 2.610 4.326 4.0 -1.4 -1.9
F15 -0.702 4.096 3.635 1.5 -4.8 -0.5
C16 -0.468 -1.857 -2.187 0.5 0.7 0.4
C17 0.494 -2.845 -2.318 -0.8 -0.7 -0.7
H18 3.103 -1.237 -0.858 -0.2 -0.1 -0.1
H19 1.388 0.521 -0.647 0.0 0.0 0.1
H20 -1.890 0.462 -2.290 0.1 0.5 0.7
H21 -2.272 1.893 -0.471 0.1 0.3 1.4
H22 -0.062 0.364 1.107 4.0 -13.3 -13.2
H23 -1.749 2.856 1.734 51.0 -62.4 3.2
H24 -1.464 -2.027 -2.570 -0.3 -0.1 -0.1
H25 0.258 -3.782 -2.801 0.2 0.5 0.4